## Conformers, computed (gas phase, atoms numbered as in the SMILES, hydrogens last, ±0.4 kJ/mol)

### CCO[C@@H]1C[C@@H]([N+](=O)[O-])SC[C@@]1(OC)B(O)O

conformer: shape | ΔE (kJ/mol)
- 1: C1-C2-O3-C4 -77°; C2-O3-C4-C5 -74°; C5-C6-N7-O8 111°; C11-C12-O13-C14 -175°; C11-C12-B15-O16 113°; O3 on C4 axial; N7 on C6 equatorial; O13 on C12 equatorial; B15 on C12 axial | 0.0
- 2: C1-C2-O3-C4 178°; C2-O3-C4-C5 -90°; C5-C6-N7-O8 94°; C11-C12-O13-C14 177°; C11-C12-B15-O16 78°; O3 on C4 equatorial; N7 on C6 axial; O13 on C12 axial; B15 on C12 equatorial | 3.0
- 3: C1-C2-O3-C4 -172°; C2-O3-C4-C5 -78°; C5-C6-N7-O8 108°; C11-C12-O13-C14 -172°; C11-C12-B15-O16 -45°; O3 on C4 axial; N7 on C6 equatorial; O13 on C12 equatorial; B15 on C12 axial | 9.7
- 4: C1-C2-O3-C4 -82°; C2-O3-C4-C5 -94°; C5-C6-N7-O8 108°; C11-C12-O13-C14 160°; C11-C12-B15-O16 -48°; O3 on C4 axial; N7 on C6 equatorial; O13 on C12 equatorial; B15 on C12 axial | 14.9
- 5: C1-C2-O3-C4 -83°; C2-O3-C4-C5 -93°; C5-C6-N7-O8 108°; C11-C12-O13-C14 -29°; C11-C12-B15-O16 142°; O3 on C4 axial; N7 on C6 equatorial; O13 on C12 equatorial; B15 on C12 axial | 15.9

### CCO[C@@H]1C[C@@]1(F)/C(=C\c1nnsn1)C(F)(F)OCC(=O)OC

- 1: C1-C2-O3-C4 -178°; C2-O3-C4-C5 148°; C5-C6-C8-C9 -86°; C8-C9-C10-N11 -169°; C6-C8-C15-F16 174° | 0.0
- 2: C1-C2-O3-C4 177°; C2-O3-C4-C5 151°; C5-C6-C8-C9 -53°; C8-C9-C10-N11 162°; C6-C8-C15-F16 37° | 0.5
- 3: C1-C2-O3-C4 -176°; C2-O3-C4-C5 155°; C5-C6-C8-C9 -50°; C8-C9-C10-N11 162°; C6-C8-C15-F16 174° | 1.4
- 4: C1-C2-O3-C4 179°; C2-O3-C4-C5 153°; C5-C6-C8-C9 114°; C8-C9-C10-N11 33°; C6-C8-C15-F16 -29° | 5.4
- 5: C1-C2-O3-C4 -179°; C2-O3-C4-C5 -77°; C5-C6-C8-C9 133°; C8-C9-C10-N11 -161°; C6-C8-C15-F16 -40° | 6.6

### CCO[C@@H]1C[C@]1(F)/C(=C/c1nnsn1)C(F)(F)OCC(=O)OC

- 1: C1-C2-O3-C4 -171°; C2-O3-C4-C5 155°; C5-C6-C8-C9 -6°; C8-C9-C10-N11 128°; C6-C8-C15-F16 157° | 0.0
- 2: C1-C2-O3-C4 73°; C2-O3-C4-C5 -92°; C5-C6-C8-C9 -122°; C8-C9-C10-N11 157°; C6-C8-C15-F16 23° | 0.7
- 3: C1-C2-O3-C4 60°; C2-O3-C4-C5 151°; C5-C6-C8-C9 8°; C8-C9-C10-N11 149°; C6-C8-C15-F16 144° | 2.6
- 4: C1-C2-O3-C4 -175°; C2-O3-C4-C5 171°; C5-C6-C8-C9 27°; C8-C9-C10-N11 -176°; C6-C8-C15-F16 118° | 3.0
- 5: C1-C2-O3-C4 78°; C2-O3-C4-C5 165°; C5-C6-C8-C9 18°; C8-C9-C10-N11 -9°; C6-C8-C15-F16 9° | 7.9

### CCO[C@@H]1C[C@]1(F)/C(=C\c1nnsn1)C(F)(F)OCC(=O)OC

- 1: C1-C2-O3-C4 179°; C2-O3-C4-C5 -79°; C5-C6-C8-C9 -127°; C8-C9-C10-N11 150°; C6-C8-C15-F16 42° | 0.0
- 2: C1-C2-O3-C4 -72°; C2-O3-C4-C5 -78°; C5-C6-C8-C9 -124°; C8-C9-C10-N11 -29°; C6-C8-C15-F16 32° | 0.2
- 3: C1-C2-O3-C4 71°; C2-O3-C4-C5 -90°; C5-C6-C8-C9 -136°; C8-C9-C10-N11 161°; C6-C8-C15-F16 46° | 1.0
- 4: C1-C2-O3-C4 72°; C2-O3-C4-C5 -94°; C5-C6-C8-C9 -133°; C8-C9-C10-N11 158°; C6-C8-C15-F16 43° | 6.3
- 5: C1-C2-O3-C4 -177°; C2-O3-C4-C5 178°; C5-C6-C8-C9 43°; C8-C9-C10-N11 -159°; C6-C8-C15-F16 96° | 7.8

### CCO[C@@H]1C[C@@]1(NC(=O)[C@@H]1CN1)B(O)O

- 1: C1-C2-O3-C4 179°; C2-O3-C4-C5 -83°; C5-C6-N7-C8 104°; C6-N7-C8-O9 8°; N7-C8-C10-C11 68°; hydrogen bond N7-H···N12 2.19 Å; hydrogen bond O15-H···O9 1.70 Å | 0.0
- 2: C1-C2-O3-C4 79°; C2-O3-C4-C5 155°; C5-C6-N7-C8 -161°; C6-N7-C8-O9 -5°; N7-C8-C10-C11 66°; hydrogen bond N7-H···N12 2.15 Å; hydrogen bond O15-H···O9 1.74 Å | 4.1
- 3: C1-C2-O3-C4 -173°; C2-O3-C4-C5 162°; C5-C6-N7-C8 -158°; C6-N7-C8-O9 6°; N7-C8-C10-C11 67°; hydrogen bond N7-H···N12 2.20 Å | 32.3
- 4: C1-C2-O3-C4 179°; C2-O3-C4-C5 -84°; C5-C6-N7-C8 87°; C6-N7-C8-O9 9°; N7-C8-C10-C11 68° | 33.8

### CCO[C@@H]1C[C@@]1(NC(=O)[C@H]1CN1)B(O)O

- 1: C1-C2-O3-C4 -179°; C2-O3-C4-C5 164°; C5-C6-N7-C8 109°; C6-N7-C8-O9 10°; N7-C8-C10-C11 138°; hydrogen bond N7-H···O3 2.12 Å; hydrogen bond O15-H···O9 1.71 Å | 0.0
- 2: C1-C2-O3-C4 -172°; C2-O3-C4-C5 161°; C5-C6-N7-C8 96°; C6-N7-C8-O9 7°; N7-C8-C10-C11 -64°; hydrogen bond N7-H···N12 2.17 Å; hydrogen bond O15-H···O9 1.74 Å | 21.2
- 3: C1-C2-O3-C4 180°; C2-O3-C4-C5 -84°; C5-C6-N7-C8 74°; C6-N7-C8-O9 -172°; N7-C8-C10-C11 128°; hydrogen bond N12-H···O9 2.24 Å | 22.5
- 4: C1-C2-O3-C4 -179°; C2-O3-C4-C5 165°; C5-C6-N7-C8 77°; C6-N7-C8-O9 -171°; N7-C8-C10-C11 126°; hydrogen bond N12-H···O9 2.24 Å | 23.7
- 5: C1-C2-O3-C4 81°; C2-O3-C4-C5 161°; C5-C6-N7-C8 92°; C6-N7-C8-O9 8°; N7-C8-C10-C11 -63°; hydrogen bond N7-H···N12 2.17 Å; hydrogen bond O15-H···O9 1.75 Å | 27.5